**Bonds broken and formed (calculated, isolated molecules, 298.15 K, bond dissociation enthalpies in kJ/mol, machine-learned potential, ±2 kJ/mol)**

C=CCOC(=O)c1cccc(C(N)=O)c1 + N → NCOC(=O)c1cccc(C(N)=O)c1 + C=C: ΔH 19 kJ/mol
  broken: C-C in C=CCOC(=O)c1cccc(C(N)=O)c1 417, N-H in N 449
  formed: C-N in NCOC(=O)c1cccc(C(N)=O)c1 385, C-H in C=C 462

O=C(O)Cc1ccc(S)[nH]1 + Br → O=C(O)CBr + Sc1ccc[nH]1: ΔH 53 kJ/mol
  broken: C-C in O=C(O)Cc1ccc(S)[nH]1 448, Br-H in Br 365
  formed: C-Br in O=C(O)CBr 260, C-H in Sc1ccc[nH]1 500

CC(C)(C)CC=CCC(C)(C)C + Cl → CC(C)(C)CC=CCC(C)(C)CCl + [H][H]: ΔH 62 kJ/mol
  broken: C-H in CC(C)(C)CC=CCC(C)(C)C 428, Cl-H in Cl 431
  formed: C-Cl in CC(C)(C)CC=CCC(C)(C)CCl 362, H-H in [H][H] 435

C#CCNOC(C)=O + C → CCNOC(C)=O + C#C: ΔH 20 kJ/mol
  broken: C-C in C#CCNOC(C)=O 500, C-H in C 438
  formed: C-C in CCNOC(C)=O 361, C-H in C#C 557

Cc1cccc(S)c1Br + S → CS + Sc1ccccc1Br: ΔH 31 kJ/mol
  broken: C-C in Cc1cccc(S)c1Br 437, S-H in S 380
  formed: C-S in CS 311, C-H in Sc1ccccc1Br 475